Computed deprotonation enthalpies of FC(F)c1c[nH]nn1 (gas phase, 298.15 K, ±1.9 kJ/mol)

ion formed	atom	deprotonation enthalpy (kJ/mol)
FC(F)c1c[n-]nn1	N	1385.0